Bond dissociation enthalpy by substituent (computed, isolated molecules, 298.15 K, machine-learned potential, ±0.02 eV):

substituent,molecule,product,bond dissociation enthalpy (eV)
hydroxy,C[Si](C)(C)CCCO,C[Si](C)(C)CC[CH]O + [H],4.131
chloro,C[Si](C)(C)CCCCl,C[Si](C)(C)CC[CH]Cl + [H],4.241
propargyl,C#CCCCC[Si](C)(C)C,C#CC[CH]CC[Si](C)(C)C + [H],4.329
methoxymethyl,COCCCC[Si](C)(C)C,COC[CH]CC[Si](C)(C)C + [H],4.340
H,CCC[Si](C)(C)C,[CH2]CC[Si](C)(C)C + [H],4.399

substituent,molecule,product,bond dissociation enthalpy (eV)
oxiranyl,O=CCOC(=O)OCC1CO1,O=CCOC(=O)O[CH]C1CO1 + [H],4.187
chloro,O=CCOC(=O)OCCl,O=CCOC(=O)O[CH]Cl + [H],4.317
acetamido,CC(=O)NCOC(=O)OCC=O,CC(=O)N[CH]OC(=O)OCC=O + [H],4.337
H,COC(=O)OCC=O,[CH2]OC(=O)OCC=O + [H],4.344
benzyl,O=CCOC(=O)OCCc1ccccc1,O=CCOC(=O)O[CH]Cc1ccccc1 + [H],4.346

substituent,molecule,product,bond dissociation enthalpy (eV)
isopropyl,CC(C)c1cccc(OCC2CC2)c1,CC(C)c1c[c]cc(OCC2CC2)c1 + [H],4.864
methyl,Cc1cccc(OCC2CC2)c1,Cc1c[c]cc(OCC2CC2)c1 + [H],4.867
amino,Nc1cccc(OCC2CC2)c1,Nc1c[c]cc(OCC2CC2)c1 + [H],4.868
hydroxymethyl,OCc1cccc(OCC2CC2)c1,OCc1c[c]cc(OCC2CC2)c1 + [H],4.881
acetoxy,CC(=O)Oc1cccc(OCC2CC2)c1,CC(=O)Oc1c[c]cc(OCC2CC2)c1 + [H],4.886